Computed isomers of C13H20O2 (isolated molecules, 298.15 K, from a machine-learned potential, ±0.03 eV)

isomer	enthalpy above the lowest of these (eV)
CCCC(OC)(OC)c1ccc(C)cc1	0.394
C=C[C@H]1CC[C@H](C2CC2)[C@@H](OC(C)=O)C1	0.599
CO[C@](O)(CC(C)(C)C)c1ccccc1	0.000
C=C[C@H](OC/C=C\CC(C)=O)C1CCC1	2.345
C=C[C@H](CC(=O)O)C[C@H](C=C)C1CCC1	1.213